**Conformers (computed, isolated molecules, atoms numbered as in the SMILES, hydrogens last, machine-learned potential, ±0.004 eV)**

O=S(=O)(C1CCOCC1)[C@@H]1CCCCC[C@@H]2CCC[C@H]21:

conformer: shape, relative energy (eV)
1: O1-S2-C4-C5 74°; O1-S2-C10-C11 -44°; S2 on C4 equatorial, 0.000
2: O1-S2-C4-C5 -42°; O1-S2-C10-C11 -29°; S2 on C4 axial, 0.006
3: O1-S2-C4-C5 -35°; O1-S2-C10-C11 63°; S2 on C4 equatorial, 0.077
4: O1-S2-C4-C5 96°; O1-S2-C10-C11 65°; S2 on C4 equatorial, 0.077
5: O1-S2-C4-C5 64°; O1-S2-C10-C11 -173°; S2 on C4 equatorial, 0.092

O=S(=O)(C1CCOCC1)[C@@H]1CCCCC[C@H]2CCC[C@@H]21:

1: O1-S2-C4-C5 44°; O1-S2-C10-C11 157°; S2 on C4 equatorial, 0.000
2: O1-S2-C4-C5 -64°; O1-S2-C10-C11 178°; S2 on C4 equatorial, 0.020
3: O1-S2-C4-C5 76°; O1-S2-C10-C11 180°; S2 on C4 equatorial, 0.021
4: O1-S2-C4-C5 47°; O1-S2-C10-C11 162°; S2 on C4 equatorial, 0.087
5: O1-S2-C4-C5 42°; O1-S2-C10-C11 175°, 0.096

O=S(=O)(C1CCOCC1)[C@@H]1CCCCC[C@H]2CCC[C@H]21:

1: O1-S2-C4-C5 -44°; O1-S2-C10-C11 -50°; S2 on C4 equatorial, 0.000
2: O1-S2-C4-C5 30°; O1-S2-C10-C11 -178°; S2 on C4 equatorial, 0.003
3: O1-S2-C4-C5 -159°; O1-S2-C10-C11 60°; S2 on C4 equatorial, 0.035
4: O1-S2-C4-C5 -12°; O1-S2-C10-C11 59°; S2 on C4 equatorial, 0.035
5: O1-S2-C4-C5 55°; O1-S2-C10-C11 56°, 0.117

C=CO[C@@H](/C=C\CC)CC(=O)O:

1: C1-C2-O3-C4 -171°; C2-O3-C4-C5 74°; O3-C4-C5-C6 -126°; C5-C6-C7-C8 121°; O3-C4-C9-C10 66°, 0.000
2: C1-C2-O3-C4 160°; C2-O3-C4-C5 163°; O3-C4-C5-C6 -131°; C5-C6-C7-C8 -122°; O3-C4-C9-C10 172°, 0.011
3: C1-C2-O3-C4 -5°; C2-O3-C4-C5 75°; O3-C4-C5-C6 41°; C5-C6-C7-C8 -111°; O3-C4-C9-C10 57°, 0.017
4: C1-C2-O3-C4 161°; C2-O3-C4-C5 162°; O3-C4-C5-C6 -132°; C5-C6-C7-C8 116°; O3-C4-C9-C10 171°, 0.026
5: C1-C2-O3-C4 -1°; C2-O3-C4-C5 158°; O3-C4-C5-C6 -135°; C5-C6-C7-C8 -111°; O3-C4-C9-C10 -55°, 0.085